Computed forces (eV/Å, ±0.009) and positions (Å), a distorted molecule. Atoms in the order of the SMILES, hydrogens last

**COC/C(O)=C/NC(C)=O**

Energy above the relaxed shape: 0.29 eV

atom Fx Fy Fz x y z
C1 0.59 -0.29 1.79 -3.49 1.47 1.17
O2 -0.11 -0.16 0.30 -2.35 0.71 0.81
C3 -0.79 0.86 -0.92 -1.46 1.45 0.03
C4 -0.73 0.53 0.14 -0.26 0.66 -0.34
O5 2.40 -0.38 -0.17 0.46 1.34 -1.23
C6 1.36 -0.62 -0.38 -0.05 -0.54 0.18
N7 -2.18 0.35 0.49 1.08 -1.39 -0.12
C8 2.56 -0.91 -0.17 2.29 -1.05 -0.46
C9 -1.30 -0.71 1.92 3.29 -2.20 -0.66
O10 -0.52 1.00 -0.23 2.73 0.09 -0.59
H11 -0.27 -0.45 -0.34 -3.18 2.36 1.75
H12 -0.58 0.24 -0.81 -4.04 1.78 0.31
H13 0.35 0.53 -0.59 -4.10 0.81 1.83
H14 -0.08 -0.43 -0.01 -1.15 2.40 0.53
H15 0.52 -0.23 0.67 -1.98 1.77 -0.92
H16 -1.54 0.41 -0.18 1.44 1.03 -1.12
H17 -0.45 -0.22 0.44 -0.74 -0.95 0.87
H18 0.16 -0.36 -0.07 0.88 -2.36 0.02
H19 0.30 -0.13 -1.24 3.57 -2.23 -1.67
H20 0.63 0.90 -0.50 2.83 -3.18 -0.34
H21 -0.34 0.08 -0.15 4.18 -2.02 -0.05